Conformers of O=P(O)(O)O[P@](=O)(O)OC[C@@H]1CO1 (computed, isolated molecules, atoms numbered as in the SMILES, hydrogens last, ±0.4 kJ/mol)

conformer: shape | ΔE (kJ/mol)
1: O1-P2-O3-H14 166°; O1-P2-O4-H15 93°; O1-P2-O5-P6 -79°; P2-O5-P6-O7 -45°; O5-P6-O8-H16 -89°; hydrogen bond O4-H···O7 1.80 Å; hydrogen bond O8-H···O13 1.71 Å | 0.00
2: O1-P2-O3-H14 86°; O1-P2-O4-H15 -9°; O1-P2-O5-P6 -82°; P2-O5-P6-O7 -26°; O5-P6-O8-H16 -169°; hydrogen bond O3-H···O7 1.83 Å; hydrogen bond O8-H···O13 1.95 Å | 9.04
3: O1-P2-O3-H14 12°; O1-P2-O4-H15 -76°; O1-P2-O5-P6 57°; P2-O5-P6-O7 53°; O5-P6-O8-H16 49°; hydrogen bond O4-H···O7 1.98 Å; hydrogen bond O8-H···O1 2.02 Å | 10.95
4: O1-P2-O3-H14 -8°; O1-P2-O4-H15 101°; O1-P2-O5-P6 -102°; P2-O5-P6-O7 -25°; O5-P6-O8-H16 -70°; hydrogen bond O4-H···O7 1.80 Å | 14.18
5: O1-P2-O3-H14 35°; O1-P2-O4-H15 175°; O1-P2-O5-P6 -47°; P2-O5-P6-O7 -158°; O5-P6-O8-H16 104°; hydrogen bond O3-H···O13 1.71 Å | 16.39